**Computed electron affinities of radicals (gas phase, 298.15 K, from a machine-learned potential, ±2 kJ/mol)**

{"radical": "[CH2]C(=O)c1ccc(N[N+](=O)[O-])cc1", "anion": "[CH2-]C(=O)c1ccc(N[N+](=O)[O-])cc1", "electron_affinity_kj_per_mol": 230.8}